# Computed enthalpies of homolysis (isolated molecules, 298.15 K, machine-learned potential, ±0.6 kcal/mol)

## NC(C(=O)OCC(F)(F)F)C(F)(F)F

bond: radicals formed, enthalpy of homolysis (kcal/mol)
- C-C: N[CH]C(=O)OCC(F)(F)F + F[C](F)F, 75.6
- C-H: N[C](C(=O)OCC(F)(F)F)C(F)(F)F + [H], 82.2
- C-C: N[CH]C(F)(F)F + O=[C]OCC(F)(F)F, 83.0
- C-N: [NH2] + O=C([CH]C(F)(F)F)OCC(F)(F)F, 85.7
- C-O: NC(C([O])=O)C(F)(F)F + [CH2]C(F)(F)F, 89.1
- C-C: [CH2]OC(=O)C(N)C(F)(F)F + F[C](F)F, 96.0
- C-O: NC([C]=O)C(F)(F)F + [O]CC(F)(F)F, 99.6
- C-H: NC(C(=O)O[CH]C(F)(F)F)C(F)(F)F + [H], 100.8
- N-H: [NH]C(C(=O)OCC(F)(F)F)C(F)(F)F + [H], 105.0
- C-F: NC(C(=O)OC[C](F)F)C(F)(F)F + [F], 126.6
- C-F: NC([C](F)F)C(=O)OCC(F)(F)F + [F], 126.7

## O=C(NCC(F)(F)F)c1ccccc1

- C-C: [CH2]NC(=O)c1ccccc1 + F[C](F)F, 92.4
- C-H: O=C(N[CH]C(F)(F)F)c1ccccc1 + [H], 94.3
- C-N: [NH]C(=O)c1ccccc1 + [CH2]C(F)(F)F, 95.4
- C-N: O=[C]c1ccccc1 + [NH]CC(F)(F)F, 96.7
- C-C: O=[C]NCC(F)(F)F + [c]1ccccc1, 102.3
- N-H: O=C([N]CC(F)(F)F)c1ccccc1 + [H], 107.2
- C-H: O=C(NCC(F)(F)F)c1[c]cccc1 + [H], 110.7
- C-H: O=C(NCC(F)(F)F)c1c[c]ccc1 + [H], 113.0
- C-H: O=C(NCC(F)(F)F)c1cc[c]cc1 + [H], 113.0
- C-F: O=C(NC[C](F)F)c1ccccc1 + [F], 127.9

## CC(=O)NC1CCC(C(C)(C)C)C1=O

- C-C: CC(=O)NC1CC[CH]C1=O + C[C](C)C, 77.6
- C-H: CC(=O)N[C]1CCC(C(C)(C)C)C1=O + [H], 79.8
- C-C: C[C](C)C1CCC(NC(C)=O)C1=O + [CH3], 86.8
- C-H: CC(=O)NC1CC[C](C(C)(C)C)C1=O + [H], 87.7
- C-C: [CH3] + CC(C)(C)C1CCC(N[C]=O)C1=O, 89.0
- C-N: CC([NH])=O + CC(C)(C)C1CC[CH]C1=O, 89.3
- C-N: C[C]=O + CC(C)(C)C1CCC([NH])C1=O, 97.5
- C-H: [CH2]C(=O)NC1CCC(C(C)(C)C)C1=O + [H], 98.3
- C-H: CC(=O)NC1C[CH]C(C(C)(C)C)C1=O + [H], 98.7
- C-H: CC(=O)NC1[CH]CC(C(C)(C)C)C1=O + [H], 100.8
- C-H: [CH2]C(C)(C)C1CCC(NC(C)=O)C1=O + [H], 102.0
- N-H: CC(=O)[N]C1CCC(C(C)(C)C)C1=O + [H], 107.1

## CC(C)(C)C=COCc1ccc(C#N)cc1

- C-O: CC(C)(C)C=C[O] + [CH2]c1ccc(C#N)cc1, 49.5
- C-C: [CH3] + C[C](C)C=COCc1ccc(C#N)cc1, 74.0
- C-H: CC(C)(C)C=CO[CH]c1ccc(C#N)cc1 + [H], 83.2
- C-C: C[C](C)C + [CH]=COCc1ccc(C#N)cc1, 98.5
- C-O: [CH]=CC(C)(C)C + N#Cc1ccc(C[O])cc1, 99.6
- C-C: [CH2]OC=CC(C)(C)C + N#Cc1cc[c]cc1, 101.3
- C-H: [CH2]C(C)(C)C=COCc1ccc(C#N)cc1 + [H], 102.7
- C-H: CC(C)(C)[C]=COCc1ccc(C#N)cc1 + [H], 108.2
- C-H: CC(C)(C)C=[C]OCc1ccc(C#N)cc1 + [H], 108.8
- C-H: CC(C)(C)C=COCc1[c]cc(C#N)cc1 + [H], 113.2
- C-H: CC(C)(C)C=COCc1c[c]c(C#N)cc1 + [H], 114.3
- C-C: CC(C)(C)C=COCc1cc[c]cc1 + [C]#N, 134.2

## COC(=O)CCF

- C-C: [CH2]C(=O)OC + [CH2]F, 87.7
- C-O: [CH3] + [O]C(=O)CCF, 88.6
- C-C: CO[C]=O + [CH2]CF, 93.9
- C-H: COC(=O)[CH]CF + [H], 95.8
- C-H: [CH2]OC(=O)CCF + [H], 99.7
- C-H: COC(=O)C[CH]F + [H], 100.2
- C-O: C[O] + O=[C]CCF, 101.0
- C-F: [CH2]CC(=O)OC + [F], 112.3

## C=CC(=O)CCCO

- C-C: C=C[C]=O + [CH2]CCO, 84.9
- C-C: [CH2]C(=O)C=C + [CH2]CO, 85.5
- C-C: [CH2]CC(=O)C=C + [CH2]O, 87.5
- C-H: C=CC(=O)[CH]CCO + [H], 90.7
- C-H: C=CC(=O)CC[CH]O + [H], 93.0
- C-O: [CH2]CCC(=O)C=C + [OH], 95.2
- C-C: [CH]=C + O=[C]CCCO, 95.5
- C-H: C=CC(=O)C[CH]CO + [H], 98.8
- O-H: C=CC(=O)CCC[O] + [H], 104.8
- C-H: C=[C]C(=O)CCCO + [H], 107.8
- C-H: [CH]=CC(=O)CCCO + [H], 110.5